**Calculated tautomers (gas phase, 298.15 K, ±0.8 kcal/mol)**

tautomer A                             tautomer B                             ΔH (A to B) (kcal/mol)  ΔG (A to B) (kcal/mol)  B at equilibrium (%)
COCN(c1ncc([Si](C)(C)C)nn1)c1nnn[nH]1  COCN(c1ncc([Si](C)(C)C)nn1)c1nn[nH]n1  5.3                     4.8                     <1